**Conformers, computed (isolated molecules, atoms numbered as in the SMILES, hydrogens last, ±0.4 kJ/mol)**

CN(/C=C\CN)Cc1ccc(F)cc1

conformer  shape                                                                                         energy above the lowest (kJ/mol)
1          C1-N2-C3-C4 176°; C3-C4-C5-N6 93°; C4-C5-N6-H22 51°; C1-N2-C7-C8 -81°; N2-C7-C8-C9 155°       0.00
2          C1-N2-C3-C4 -169°; C3-C4-C5-N6 141°; C4-C5-N6-H22 -64°; C1-N2-C7-C8 77°; N2-C7-C8-C9 25°      2.22
3          C1-N2-C3-C4 -143°; C3-C4-C5-N6 -117°; C4-C5-N6-H22 68°; C1-N2-C7-C8 -150°; N2-C7-C8-C9 -159°  3.49
4          C1-N2-C3-C4 6°; C3-C4-C5-N6 93°; C4-C5-N6-H22 63°; C1-N2-C7-C8 62°; N2-C7-C8-C9 -128°         4.08
5          C1-N2-C3-C4 1°; C3-C4-C5-N6 -133°; C4-C5-N6-H22 -178°; C1-N2-C7-C8 63°; N2-C7-C8-C9 61°       5.70

CN(/C=C/CO)CC(F)(F)F

conformer  shape                                                                                      energy above the lowest (kJ/mol)
1          C1-N2-C3-C4 6°; C3-C4-C5-O6 118°; C4-C5-O6-H19 -50°; C1-N2-C7-C8 74°; N2-C7-C8-F9 -61°     0.00
2          C1-N2-C3-C4 -5°; C3-C4-C5-O6 113°; C4-C5-O6-H19 -49°; C1-N2-C7-C8 -74°; N2-C7-C8-F9 -60°   0.82
3          C1-N2-C3-C4 5°; C3-C4-C5-O6 18°; C4-C5-O6-H19 60°; C1-N2-C7-C8 73°; N2-C7-C8-F9 60°        5.77
4          C1-N2-C3-C4 -4°; C3-C4-C5-O6 112°; C4-C5-O6-H19 169°; C1-N2-C7-C8 -74°; N2-C7-C8-F9 61°    6.23
5          C1-N2-C3-C4 -162°; C3-C4-C5-O6 112°; C4-C5-O6-H19 -48°; C1-N2-C7-C8 74°; N2-C7-C8-F9 -62°  8.02

CN(/C=C\CO)CC(F)(F)F

conformer  shape                                                                                     energy above the lowest (kJ/mol)
1          C1-N2-C3-C4 1°; C3-C4-C5-O6 79°; C4-C5-O6-H19 42°; C1-N2-C7-C8 79°; N2-C7-C8-F9 180°      0.00
2          C1-N2-C3-C4 -171°; C3-C4-C5-O6 74°; C4-C5-O6-H19 45°; C1-N2-C7-C8 -93°; N2-C7-C8-F9 180°  1.13
3          C1-N2-C3-C4 178°; C3-C4-C5-O6 91°; C4-C5-O6-H19 175°; C1-N2-C7-C8 -89°; N2-C7-C8-F9 -62°  4.20
4          C1-N2-C3-C4 1°; C3-C4-C5-O6 119°; C4-C5-O6-H19 -50°; C1-N2-C7-C8 -78°; N2-C7-C8-F9 -60°   5.75
5          C1-N2-C3-C4 164°; C3-C4-C5-O6 87°; C4-C5-O6-H19 45°; C1-N2-C7-C8 64°; N2-C7-C8-F9 173°    6.37